## Computed geometry (isolated molecules, Å, at the energy minimum)

### O=C(COCC[C@H]1C[C@H]2CCCC[C@H]2C[C@@H]1CO)c1cccnn1, C19H28N2O3

52
O=C(COCC[C@H]1C[C@H]2CCCC[C@H]2C[C@@H]1CO)c1cccnn1 C19H28N2O3
H 1.08 -0.53 0.22
C -2.04 -2.28 -4.94
H -3.97 -3.05 -4.43
C -0.01 -0.50 0.22
H -1.57 -0.58 -1.25
C -2.69 -2.41 -7.48
H -1.31 -0.49 2.60
O -2.33 -2.52 -2.61
N -1.48 -1.96 -7.15
N -1.16 -1.89 -5.86
H 4.26 0.50 4.51
H -0.22 0.47 -1.70
H 2.27 1.82 5.04
C -3.65 -2.83 -6.56
O 0.14 -1.55 -1.91
C 2.55 -0.78 4.14
C -0.41 3.24 0.98
H 1.68 -0.95 2.19
C 1.34 -0.82 3.22
C -3.31 -2.76 -5.23
H 0.15 0.46 4.41
C -0.54 0.71 0.99
C 1.31 1.71 3.13
H 0.69 2.56 3.45
H -0.35 -1.43 0.68
C -0.77 0.45 2.49
H 0.67 1.96 -0.28
C 3.40 0.45 3.84
C -0.20 -1.60 -3.26
C 2.57 1.72 3.99
H 2.22 -0.74 5.18
C 0.36 1.94 0.77
H 3.17 2.60 3.75
H -4.61 -3.18 -6.90
H 2.25 1.08 1.30
H 2.19 2.81 1.50
H 0.52 -2.24 -3.77
H -1.43 1.23 2.87
H -0.14 -0.62 -3.74
H 0.28 4.09 0.91
C -0.48 -0.48 -1.22
H 0.72 -1.70 3.45
H -1.92 4.12 0.11
H -1.52 0.95 0.57
H -2.88 -2.44 -8.55
H 3.80 0.38 2.83
H -0.88 3.27 1.97
O -1.40 3.33 -0.04
C 0.48 0.44 3.37
H 3.15 -1.69 4.03
C -1.59 -2.16 -3.50
C 1.61 1.90 1.64

Rotational constants (GHz): 0.549, 0.079, 0.075

### O=C(COCC[C@H]1C[C@H]2CCCC[C@@H]2C[C@H]1CO)c1cccnn1, C19H28N2O3

52
O=C(COCC[C@H]1C[C@H]2CCCC[C@@H]2C[C@H]1CO)c1cccnn1 C19H28N2O3
H 1.87 0.58 2.57
C -5.62 -3.02 -3.50
C 1.31 -1.73 0.93
H 4.07 3.95 0.12
O -2.39 -1.37 -1.43
H 1.88 2.61 0.31
H 4.32 0.61 -1.66
C -0.82 0.07 2.16
O 1.79 -2.66 -0.04
H -5.57 -3.71 -4.33
H 5.37 3.61 1.24
H 2.08 -3.44 0.42
C -4.49 -2.55 -2.87
H -2.73 -0.91 2.32
C -2.02 -0.60 1.54
C 5.08 2.09 -0.27
C -3.51 -1.08 -1.08
C -4.69 -1.65 -1.82
H 0.95 2.07 2.51
C 0.22 0.56 1.16
H -1.16 0.92 2.75
H 3.14 3.33 2.33
H 5.77 2.54 -0.98
H -0.36 -0.63 2.87
H 2.12 -1.44 1.61
C 3.54 2.55 1.66
O -2.66 0.34 0.69
C 0.75 -0.52 0.20
H -4.39 0.69 -0.30
N -6.98 -1.70 -2.03
C 2.93 0.79 -0.02
H -4.46 -0.68 0.79
H 5.65 1.35 0.30
C -3.81 -0.15 0.08
H 1.27 0.84 -1.37
H 4.04 1.82 2.30
H 2.17 -0.67 -1.42
C 1.78 0.10 -0.75
H -3.48 -2.83 -3.15
C 4.55 3.15 0.69
H -0.09 -0.88 -0.41
C -6.85 -2.55 -3.03
C 3.94 1.39 -1.00
N -5.89 -1.24 -1.41
H 3.46 0.04 0.59
H -7.78 -2.88 -3.48
H -0.27 1.31 0.53
H 3.41 2.12 -1.63
H 0.52 -2.19 1.53
C 2.39 1.86 0.93
C 1.37 1.27 1.89
H -1.73 -1.48 0.96

Rotational constants (GHz): 0.557, 0.087, 0.083